## Bonds broken and formed (computed, gas phase, 298.15 K, bond dissociation enthalpies in kJ/mol, ±2 kJ/mol)

COc1cnc(C#N)cn1 + water (O) → COc1cnc(O)cn1 + hydrogen cyanide (C#N); broken C-C in COc1cnc(C#N)cn1 536.6, O-H in water (O) 496.4; formed C-O in COc1cnc(O)cn1 475.5, C-H in hydrogen cyanide (C#N) 528.3; ΔH 1033.0 - 1003.8 = 29.2 kJ/mol

COc1cnc(C(F)(F)F)cn1 + hydrogen peroxide (OO) → Oc1cnc(C(F)(F)F)cn1 + methyl hydroperoxide (COO); broken C-O in COc1cnc(C(F)(F)F)cn1 443.1, O-O in hydrogen peroxide (OO) 209.5; formed C-O in Oc1cnc(C(F)(F)F)cn1 483.4, O-O in methyl hydroperoxide (COO) 184.3; ΔH 652.6 - 667.7 = -15.1 kJ/mol

COc1cnc(C(N)=O)cn1 + ammonia (N) → methylamine (CN) + NC(=O)c1cnc(O)cn1; broken C-O in COc1cnc(C(N)=O)cn1 310.4, N-H in ammonia (N) 448.6; formed C-N in methylamine (CN) 352.4, O-H in NC(=O)c1cnc(O)cn1 405.6; ΔH 759.0 - 758.0 = 1.0 kJ/mol